## Reaction energies (computed, gas phase, 298.15 K, from a machine-learned potential, ±0.6 kcal/mol)

reaction,type,heat of reaction (kcal/mol)
CCC(F)(F)F + NCCS = NC(CS)CC(F)(F)F + C (methane),reverse of the exchange of groups with methane,-4.5
NC(CS)C(Cl)C(F)(F)F + Cl (hydrogen chloride) = NC(CS)CC(F)(F)F + ClCl (chlorine),reverse of the chlorination of a saturated carbon,25.2
CCC(N)CS + FC(F)F (fluoroform) = NC(CS)CC(F)(F)F + C (methane),reverse of the exchange of groups with methane,-9.5
NC(CC(F)(F)F)C(S)Cl + Cl (hydrogen chloride) = NC(CS)CC(F)(F)F + ClCl (chlorine),reverse of the chlorination of a saturated carbon,28.4